## Electron affinities of radicals (calculated, isolated molecules, 298.15 K, ±0.02 eV)

radical: anion, electron affinity (eV)
C=CCN1C=C[N]C=C1: C=CCN1C=C[N-]C=C1, 0.568
[CH2]S(=O)(=O)C1(NO)CC1: [CH2-]S(=O)(=O)C1(NO)CC1, 2.646
CS(=O)(=O)C1([N]O)CC1: CS(=O)(=O)C1([N-]O)CC1, 1.527
CS(=O)(=O)C1(N[O])CC1: CS(=O)(=O)C1(N[O-])CC1, 1.422
COc1c(C)cc([O])cc1C#N: COc1c(C)cc([O-])cc1C#N, 2.705